Calculated reaction thermochemistry (isolated molecules, 298.15 K, machine-learned potential, ±3 kJ/mol)

reaction: type, heat of reaction (kJ/mol), Gibbs energy of reaction (kJ/mol)
- CCCc1cccc(F)c1 + O[N+](=O)[O-] ⇌ CCCc1cc(F)cc([N+](=O)[O-])c1 + O: nitration of the aromatic ring with nitric acid, -124.0, -117.8